Reaction enthalpies from bond strengths (calculated, gas phase, 298.15 K, bond dissociation enthalpies in kJ/mol, ±2 kJ/mol):

Sc1ccc2ccc(-c3ccccc3)cc2n1 + F -> Fc1ccc2ccc(-c3ccccc3)cc2n1 + S: ΔH 16.8 kJ/mol
  broken: C-S in Sc1ccc2ccc(-c3ccccc3)cc2n1 354.1, F-H in F 570.3
  formed: C-F in Fc1ccc2ccc(-c3ccccc3)cc2n1 527.1, S-H in S 380.5

Sc1ccc2ccccc2n1 + OO -> Oc1ccc2ccc(S)nc2c1 + O: ΔH -285.5 kJ/mol
  broken: C-H in Sc1ccc2ccccc2n1 471.7, O-O in OO 209.5
  formed: C-O in Oc1ccc2ccc(S)nc2c1 470.3, H-O in O 496.4

Sc1ccc2cccnc2c1 + OO -> Oc1ccc2ccc(S)cc2n1 + O: ΔH -324.2 kJ/mol
  broken: C-H in Sc1ccc2cccnc2c1 444.3, O-O in OO 209.5
  formed: C-O in Oc1ccc2ccc(S)cc2n1 481.6, H-O in O 496.4